**Effects of one substituent (computed, isolated molecules, 298.15 K, ±3 kJ/mol)**

Bond dissociation enthalpy

substituent: molecule; product; bond dissociation enthalpy (kJ/mol)
- cyclopropyl: Clc1ccnc(C2CC2)n1; Clc1[c]cnc(C2CC2)n1 + [H]; 506
- H: Clc1ccncn1; Clc1[c]cncn1 + [H]; 484
- methylthio: CSc1nccc(Cl)n1; CSc1nc[c]c(Cl)n1 + [H]; 488
- cyano: N#Cc1nccc(Cl)n1; N#Cc1nc[c]c(Cl)n1 + [H]; 487
- methoxymethyl: COCc1nccc(Cl)n1; COCc1nc[c]c(Cl)n1 + [H]; 485
- acetamido: CC(=O)Nc1nccc(Cl)n1; CC(=O)Nc1nc[c]c(Cl)n1 + [H]; 491
- acetoxy: CC(=O)Oc1nccc(Cl)n1; CC(=O)Oc1nc[c]c(Cl)n1 + [H]; 489
- carbamoyl: NC(=O)c1nccc(Cl)n1; NC(=O)c1nc[c]c(Cl)n1 + [H]; 486

Hydrolysis of the C(=O)-O bond with O

substituent: molecule; product; reaction enthalpy (kJ/mol)
- carboxy: O=C(O)CNC(=O)OCCc1ccccc1; O=C(O)CNC(=O)O + OCCc1ccccc1; 17
- amino: NCNC(=O)OCCc1ccccc1; NCNC(=O)O + OCCc1ccccc1; 14
- formyl: O=CCNC(=O)OCCc1ccccc1; O=CCNC(=O)O + OCCc1ccccc1; 14
- methylthio: CSCNC(=O)OCCc1ccccc1; CSCNC(=O)O + OCCc1ccccc1; 18
- fluoro: O=C(NCF)OCCc1ccccc1; O=C(O)NCF + OCCc1ccccc1; 15
- isopropyl: CC(C)CNC(=O)OCCc1ccccc1; CC(C)CNC(=O)O + OCCc1ccccc1; 14
- ethyl: CCCNC(=O)OCCc1ccccc1; CCCNC(=O)O + OCCc1ccccc1; 13
- methyl: CCNC(=O)OCCc1ccccc1; CCNC(=O)O + OCCc1ccccc1; 14

Loss of hydrogen from the alcohol

- hydroxy: CN(C)CC(=O)CC(O)O; CN(C)CC(=O)CC(=O)O + [H][H]; 19
- aminomethyl: CN(C)CC(=O)CC(O)CN; CN(C)CC(=O)CC(=O)CN + [H][H]; 74
- methylthio: CSC(O)CC(=O)CN(C)C; CSC(=O)CC(=O)CN(C)C + [H][H]; 40
- trifluoromethoxy: CN(C)CC(=O)CC(O)OC(F)(F)F; CN(C)CC(=O)CC(=O)OC(F)(F)F + [H][H]; 50
- methyl: CC(O)CC(=O)CN(C)C; CC(=O)CC(=O)CN(C)C + [H][H]; 64
- H: CN(C)CC(=O)CCO; CN(C)CC(=O)CC=O + [H][H]; 80
- 4-chlorophenyl: CN(C)CC(=O)CC(O)c1ccc(Cl)cc1; CN(C)CC(=O)CC(=O)c1ccc(Cl)cc1 + [H][H]; 61